Calculated positions (Å) and forces (eV/Å, ±0.009), a distorted molecule. Atoms in the order of the SMILES, hydrogens last

## Nc1ccc(C2=C[C@@H]2CCl)cc1

Energy above the relaxed shape: 7.687 eV

{"atoms": ["N", "C", "C", "C", "C", "C", "C", "C", "C", "Cl", "C", "C", "H", "H", "H", "H", "H", "H", "H", "H", "H", "H"],
 "positions": [[0.324, -4.14, 0.449], [0.628, -2.775, 0.449], [0.855, -1.956, 1.595], [0.672, -0.552, 1.352], [0.304, 0.156, 0.37], [0.373, 1.474, 0.209], [0.36, 2.52, 0.809], [0.126, 2.84, -0.533], [-1.449, 3.165, -0.886], [-2.122, 2.239, -2.55], [-0.134, -0.675, -0.819], [-0.16, -1.987, -0.826], [0.256, -4.561, -0.537], [0.965, -4.409, 0.952], [1.116, -2.31, 2.347], [1.099, 0.038, 2.423], [0.615, 3.308, 1.725], [0.771, 3.009, -1.514], [-2.258, 2.679, -0.271], [-1.637, 4.21, -1.179], [-0.41, -0.167, -1.645], [-0.383, -2.503, -1.768]],
 "forces": [[-6.499, 3.844, -7.609], [-5.354, 3.532, -2.324], [-4.672, 4.469, -15.738], [4.357, -1.5, 10.273], [-2.313, -4.329, -7.201], [-0.828, -0.959, -2.936], [2.865, 10.655, 8.483], [-3.213, -1.332, -5.725], [0.371, -1.521, -1.308], [1.071, 0.859, 1.31], [1.091, 1.467, 3.252], [3.276, -3.271, 2.678], [0.503, 0.83, 2.353], [7.923, -5.611, 6.323], [4.197, -5.176, 12.176], [-1.376, -1.187, -3.142], [-0.86, -2.85, -2.055], [-0.85, 0.149, 2.594], [1.389, 0.941, 0.028], [0.059, -0.514, 0.395], [-1.124, 1.742, -2.534], [-0.011, -0.237, 0.71]]}

Bond to hydrogen, length, relaxed length, force on H away from its neighbour:
N1–H13 1.074 1.006 -2.517
N1–H14 0.858 1.005 11.384
C3–H15 0.871 1.082 13.871
C4–H16 1.295 1.081 -3.593
C7–H17 1.235 1.074 -3.520
C8–H18 1.186 1.089 -2.586
C9–H19 1.126 1.085 -1.388
C9–H20 1.101 1.086 -0.603
C11–H21 1.008 1.082 3.261
C12–H22 1.097 1.081 -0.496